Calculated reaction enthalpies from bond strengths (isolated molecules, 298.15 K, bond dissociation enthalpies in kJ/mol, ±2 kJ/mol):

C=C(Cl)C=CC1CO1 + ClCl (chlorine) -> Cl (hydrogen chloride) + C=C(Cl)C=CC1(Cl)CO1; broken H-C in C=C(Cl)C=CC1CO1 367, Cl-Cl in ClCl (chlorine) 242; formed H-Cl in Cl (hydrogen chloride) 431, C-Cl in C=C(Cl)C=CC1(Cl)CO1 304; ΔH 609 - 735 = -126 kJ/mol

C=C(O)C=CCC#N + N (ammonia) -> N#CCC=CN + C=CO (vinyl alcohol); broken C-C in C=C(O)C=CCC#N 491, N-H in N (ammonia) 449; formed C-N in N#CCC=CN 435, C-H in C=CO (vinyl alcohol) 458; ΔH 940 - 893 = 47 kJ/mol